Bond lengths and angles, computed (gas phase, atoms numbered as in the SMILES, hydrogens last):

**CS(=O)(=O)[C@]1(C(=O)O)CN[C@H](NN)[C@H]([C@H](O)CS(N)(=O)=O)CO1**

bond: length (Å)
- C1-S2: 1.763
- S2=O3: 1.433
- S2=O4: 1.432
- S2-C5: 1.845
- C5-C6: 1.532
- C6=O7: 1.204
- C6-O8: 1.335
- C5-C9: 1.543
- C9-N10: 1.448
- N10-C11: 1.456
- C11-N12: 1.463
- N12-N13: 1.427
- C11-C14: 1.538
- C14-C15: 1.536
- C15-O16: 1.415
- C15-C17: 1.525
- C17-S18: 1.777
- S18-N19: 1.635
- S18=O20: 1.432
- S18=O21: 1.428
- C14-C22: 1.526
- C22-O23: 1.431
- O23-C5: 1.394

angle: value (degrees)
- C1-S2-O3: 108.9
- C1-S2-O4: 109.0
- C1-S2-C5: 103.3
- O3-S2-O4: 120.4
- O3-S2-C5: 107.7
- O4-S2-C5: 106.1
- S2-C5-C6: 107.2
- S2-C5-C9: 105.4
- S2-C5-O23: 103.5
- C6-C5-C9: 112.8
- C6-C5-O23: 109.3
- C9-C5-O23: 117.6
- C5-C6-O7: 123.9
- C5-C6-O8: 112.7

**CS(=O)(=O)[C@]1(C(=O)O)CN[C@H](NN)[C@H]([C@@H](O)CS(N)(=O)=O)CO1**

bond: length (Å)
- C1-S2: 1.762
- S2=O3: 1.437
- S2=O4: 1.431
- S2-C5: 1.828
- C5-C6: 1.535
- C6=O7: 1.201
- C6-O8: 1.336
- C5-C9: 1.549
- C9-N10: 1.437
- N10-C11: 1.455
- C11-N12: 1.469
- N12-N13: 1.435
- C11-C14: 1.530
- C14-C15: 1.535
- C15-O16: 1.411
- C15-C17: 1.532
- C17-S18: 1.770
- S18-N19: 1.647
- S18=O20: 1.432
- S18=O21: 1.427
- C14-C22: 1.543
- C22-O23: 1.434
- O23-C5: 1.393

angle: value (degrees)
- C1-S2-O3: 108.1
- C1-S2-O4: 109.5
- C1-S2-C5: 103.9
- O3-S2-O4: 119.8
- O3-S2-C5: 107.2
- O4-S2-C5: 107.2
- S2-C5-C6: 107.2
- S2-C5-C9: 109.2
- S2-C5-O23: 103.5
- C6-C5-C9: 111.7
- C6-C5-O23: 110.5
- C9-C5-O23: 114.2
- C5-C6-O7: 123.6
- C5-C6-O8: 112.1

**CS(=O)(=O)[C@]1(C(=O)O)CN[C@H](NN)[C@@H]([C@H](O)CS(N)(=O)=O)CO1**

bond: length (Å)
- C1-S2: 1.764
- S2=O3: 1.430
- S2=O4: 1.439
- S2-C5: 1.844
- C5-C6: 1.534
- C6=O7: 1.203
- C6-O8: 1.322
- C5-C9: 1.538
- C9-N10: 1.451
- N10-C11: 1.452
- C11-N12: 1.462
- N12-N13: 1.427
- C11-C14: 1.538
- C14-C15: 1.529
- C15-O16: 1.424
- C15-C17: 1.528
- C17-S18: 1.770
- S18-N19: 1.640
- S18=O20: 1.425
- S18=O21: 1.437
- C14-C22: 1.517
- C22-O23: 1.433
- O23-C5: 1.395

angle: value (degrees)
- C1-S2-O3: 108.8
- C1-S2-O4: 107.7
- C1-S2-C5: 107.6
- O3-S2-O4: 120.0
- O3-S2-C5: 107.5
- O4-S2-C5: 104.7
- S2-C5-C6: 109.5
- S2-C5-C9: 111.4
- S2-C5-O23: 104.4
- C6-C5-C9: 108.8
- C6-C5-O23: 108.1
- C9-C5-O23: 114.5
- C5-C6-O7: 121.3
- C5-C6-O8: 115.6

**C#CC[C@H](N)OC**

bond: length (Å)
- C1#C2: 1.205
- C2-C3: 1.461
- C3-C4: 1.524
- C4-N5: 1.434
- C4-O6: 1.420
- O6-C7: 1.408

angle: value (degrees)
- C1-C2-C3: 178.7
- C2-C3-C4: 112.3
- C3-C4-N5: 110.0
- C3-C4-O6: 105.9
- N5-C4-O6: 115.9
- C4-O6-C7: 113.2

**OB(O)[C@@H]1C=C[C@@H](Br)C=C1**

bond: length (Å)
- O1-B2: 1.362
- B2-O3: 1.358
- B2-C4: 1.594
- C4-C5: 1.493
- C5=C6: 1.337
- C6-C7: 1.486
- C7-Br8: 1.998
- C7-C9: 1.485
- C9=C10: 1.335
- C10-C4: 1.499

angle: value (degrees)
- O1-B2-O3: 119.1
- O1-B2-C4: 122.7
- O3-B2-C4: 118.2
- B2-C4-C5: 111.7
- B2-C4-C10: 106.7
- C5-C4-C10: 112.2
- C4-C5-C6: 124.0
- C5-C6-C7: 122.6
- C6-C7-Br8: 107.8
- C6-C7-C9: 114.2
- Br8-C7-C9: 108.2
- C7-C9-C10: 122.7
- C9-C10-C4: 123.8

**CCCNS(=O)(=O)c1cccc(F)c1**

bond: length (Å)
- C1-C2: 1.521
- C2-C3: 1.520
- C3-N4: 1.463
- N4-S5: 1.628
- S5=O6: 1.425
- S5=O7: 1.425
- S5-C8: 1.769
- C8:C9: 1.391
- C9:C10: 1.391
- C10:C11: 1.390
- C11:C12: 1.385
- C12-F13: 1.340
- C12:C14: 1.382
- C14:C8: 1.392

angle: value (degrees)
- C1-C2-C3: 112.8
- C2-C3-N4: 110.1
- C3-N4-S5: 120.1
- N4-S5-O6: 107.0
- N4-S5-O7: 105.8
- N4-S5-C8: 106.0
- O6-S5-O7: 122.5
- O6-S5-C8: 106.9
- O7-S5-C8: 107.6
- S5-C8-C9: 119.6
- S5-C8-C14: 118.8
- C9-C8-C14: 121.6
- C8-C9-C10: 119.1
- C9-C10-C11: 120.5